Bond dissociation enthalpy by substituent (computed, gas phase, 298.15 K, ±0.5 kcal/mol)

substituent,molecule,product,bond dissociation enthalpy (kcal/mol)
mercapto,O=C(OCS)OCCl,[O]C(=O)OCS + [CH2]Cl,87.4
H,COC(=O)OCCl,COC([O])=O + [CH2]Cl,86.5
formyl,O=CCOC(=O)OCCl,[O]C(=O)OCC=O + [CH2]Cl,87.7
cyanomethyl,N#CCCOC(=O)OCCl,N#CCCOC([O])=O + [CH2]Cl,87.4
carboxy,O=C(O)COC(=O)OCCl,[O]C(=O)OCC(=O)O + [CH2]Cl,86.7
trifluoromethyl,O=C(OCCl)OCC(F)(F)F,[O]C(=O)OCC(F)(F)F + [CH2]Cl,87.7